Computed bond strengths (isolated molecules, 298.15 K, ±2 kJ/mol)

CC(=O)Nc1nc(C(F)(F)F)c[nH]1:

bond,radicals formed,bond dissociation enthalpy (kJ/mol)
C-C,methyl radical ([CH3]) + O=[C]Nc1nc(C(F)(F)F)c[nH]1,386
C-N,acetyl radical (C[C]=O) + [NH]c1nc(C(F)(F)F)c[nH]1,350
C-N,CC([NH])=O + FC(F)(F)c1c[nH][c]n1,511
C-C,CC(=O)Nc1n[c]c[nH]1 + F[C](F)F,487
C-F,CC(=O)Nc1nc([C](F)F)c[nH]1 + fluorine atom ([F]),509
C-H,[CH2]C(=O)Nc1nc(C(F)(F)F)c[nH]1 + hydrogen atom ([H]),410
N-H,CC(=O)[N]c1nc(C(F)(F)F)c[nH]1 + hydrogen atom ([H]),403
C-H,CC(=O)Nc1nc(C(F)(F)F)[c][nH]1 + hydrogen atom ([H]),512
N-H,CC(=O)NC1=NC(C(F)(F)F)=C[N]1 + hydrogen atom ([H]),392

C=CC(CO)NC=CCl:

bond,radicals formed,bond dissociation enthalpy (kJ/mol)
C-C,vinyl radical ([CH]=C) + OC[CH]NC=CCl,389
C-C,C=C[CH]NC=CCl + [CH2]O,273
C-O,[CH2]C(C=C)NC=CCl + hydroxyl radical ([OH]),401
C-N,C=C[CH]CO + [NH]C=CCl,249
C-N,C=CC([NH])CO + [CH]=CCl,427
C-Cl,[CH]=CNC(C=C)CO + chlorine atom ([Cl]),408
C-H,[CH]=CC(CO)NC=CCl + hydrogen atom ([H]),465
C-H,C=[C]C(CO)NC=CCl + hydrogen atom ([H]),456
C-H,C=C[C](CO)NC=CCl + hydrogen atom ([H]),334
C-H,C=CC([CH]O)NC=CCl + hydrogen atom ([H]),395
O-H,C=CC(C[O])NC=CCl + hydrogen atom ([H]),443
N-H,C=CC(CO)[N]C=CCl + hydrogen atom ([H]),357
C-H,C=CC(CO)N[C]=CCl + hydrogen atom ([H]),452
C-H,C=CC(CO)NC=[C]Cl + hydrogen atom ([H]),473

CC1CCCC(C(F)(F)F)O1:

bond,radicals formed,bond dissociation enthalpy (kJ/mol)
C-C,methyl radical ([CH3]) + FC(F)(F)C1CCC[CH]O1,375
C-C,CC1CCC[CH]O1 + F[C](F)F,402
C-F,CC1CCCC([C](F)F)O1 + fluorine atom ([F]),534
C-H,[CH2]C1CCCC(C(F)(F)F)O1 + hydrogen atom ([H]),431
C-H,C[C]1CCCC(C(F)(F)F)O1 + hydrogen atom ([H]),400
C-H,CC1[CH]CCC(C(F)(F)F)O1 + hydrogen atom ([H]),422
C-H,CC1C[CH]CC(C(F)(F)F)O1 + hydrogen atom ([H]),415
C-H,CC1CC[CH]C(C(F)(F)F)O1 + hydrogen atom ([H]),424
C-H,CC1CCC[C](C(F)(F)F)O1 + hydrogen atom ([H]),400

FC(F)C12CCCCCCC1CCCC2:

bond,radicals formed,bond dissociation enthalpy (kJ/mol)
C-F,fluorine atom ([F]) + F[CH]C12CCCCCCC1CCCC2,501
C-C,F[CH]F + C1CCCC2CCCC[C]2CC1,358
C-H,F[C](F)C12CCCCCCC1CCCC2 + hydrogen atom ([H]),414
C-H,FC(F)C12[CH]CCCCCC1CCCC2 + hydrogen atom ([H]),402
C-H,FC(F)C12C[CH]CCCCC1CCCC2 + hydrogen atom ([H]),393
C-H,FC(F)C12CC[CH]CCCC1CCCC2 + hydrogen atom ([H]),401
C-H,FC(F)C12CCC[CH]CCC1CCCC2 + hydrogen atom ([H]),400
C-H,FC(F)C12CCCC[CH]CC1CCCC2 + hydrogen atom ([H]),401
C-H,FC(F)C12CCCCC[CH]C1CCCC2 + hydrogen atom ([H]),394
C-H,FC(F)C12CCCCCC[C]1CCCC2 + hydrogen atom ([H]),383
C-H,FC(F)C12CCC[CH]C1CCCCCC2 + hydrogen atom ([H]),411
C-H,FC(F)C12CC[CH]CC1CCCCCC2 + hydrogen atom ([H]),412
C-H,FC(F)C12C[CH]CCC1CCCCCC2 + hydrogen atom ([H]),408
C-H,FC(F)C12[CH]CCCC1CCCCCC2 + hydrogen atom ([H]),409